Reaction enthalpies from bond strengths (calculated, gas phase, 298.15 K, bond dissociation enthalpies in kcal/mol, machine-learned potential, ±0.5 kcal/mol):

O=CCOCC=O + hydrogen fluoride, F -> O=CF + COCC=O; broken C-C in O=CCOCC=O 78.2, F-H in hydrogen fluoride, F 136.3; formed C-F in O=CF 120.5, C-H in COCC=O 96.6; ΔH 214.5 - 217.1 = -2.6 kcal/mol

CC(C)c1nnnn1C + hydrogen fluoride, F -> Cn1nnnc1F + propane, CCC; broken C-C in CC(C)c1nnnn1C 112.7, F-H in hydrogen fluoride, F 136.3; formed C-F in Cn1nnnc1F 129.4, C-H in propane, CCC 98.4; ΔH 249.0 - 227.8 = 21.2 kcal/mol